Computed enthalpies of isomers of C17H24N2O3Si (gas phase, 298.15 K, ±1.4 kJ/mol):

isomer,ΔH relative to the lowest isomer listed (kJ/mol)
C#C[C@H]1CCC[C@H]([Si](C)(C)C)[C@H]1OC(=O)c1c[nH]cc1C(N)=O,0
C#C[C@H]1CCC[C@H]([Si](C)(C)C)[C@@H]1OC(=O)c1c[nH]cc1C(N)=O,0
C#C[C@H]1CCC[C@@H]([Si](C)(C)C)[C@@H]1OC(=O)c1c[nH]cc1C(N)=O,3
C#C[C@H]1CCC[C@@H]([Si](C)(C)C)[C@H]1OC(=O)c1c[nH]cc1C(N)=O,3